**Bond lengths and angles (calculated, isolated molecules, atoms numbered as in the SMILES, hydrogens last)**

CCc1cc(CN)c(Cl)cc1Cl:

| bond | length (Å) |
| --- | --- |
| C1-C2 | 1.528 |
| C2-C3 | 1.502 |
| C3:C4 | 1.395 |
| C4:C5 | 1.393 |
| C5-C6 | 1.508 |
| C6-N7 | 1.461 |
| C5:C8 | 1.395 |
| C8-Cl9 | 1.736 |
| C8:C10 | 1.386 |
| C10:C11 | 1.389 |
| C11-Cl12 | 1.734 |
| C11:C3 | 1.394 |

| angle | value (degrees) |
| --- | --- |
| C1-C2-C3 | 111.9 |
| C2-C3-C4 | 120.7 |
| C2-C3-C11 | 122.6 |
| C4-C3-C11 | 116.7 |
| C3-C4-C5 | 123.6 |
| C4-C5-C6 | 120.7 |
| C4-C5-C8 | 116.9 |
| C6-C5-C8 | 122.3 |
| C5-C6-N7 | 115.3 |
| C5-C8-Cl9 | 120.1 |
| C5-C8-C10 | 121.9 |
| Cl9-C8-C10 | 118.0 |
| C8-C10-C11 | 118.9 |
| C10-C11-Cl12 | 117.7 |

CCCNC(=O)[C@@H](N)SC:

| bond | length (Å) |
| --- | --- |
| C1-C2 | 1.522 |
| C2-C3 | 1.524 |
| C3-N4 | 1.453 |
| N4-C5 | 1.351 |
| C5=O6 | 1.220 |
| C5-C7 | 1.525 |
| C7-N8 | 1.432 |
| C7-S9 | 1.840 |
| S9-C10 | 1.802 |

| angle | value (degrees) |
| --- | --- |
| C1-C2-C3 | 112.8 |
| C2-C3-N4 | 113.1 |
| C3-N4-C5 | 120.9 |
| N4-C5-O6 | 123.5 |
| N4-C5-C7 | 115.4 |
| O6-C5-C7 | 121.0 |
| C5-C7-N8 | 108.7 |
| C5-C7-S9 | 108.2 |
| N8-C7-S9 | 116.6 |
| C7-S9-C10 | 100.4 |